Isomers (calculated, isolated molecules, 298.15 K)

**C6H11NOSi (±0.008 eV)**

isomer	relative enthalpy (eV)
O=C(C[SiH3])/N=C/C1CC1	0.000
O=C(C[SiH3])/N=C\C1CC1	0.055

**C7H7F3O3 (±0.02 eV)**

isomer	relative enthalpy (eV)
COC(=O)/C=C/C(=O)CC(F)(F)F	0.000
C=C(/C=C/CC(=O)O)OC(F)(F)F	0.032
C=CCC(=O)/C=C(\O)OC(F)(F)F	0.263
CC(=O)O/C=C\C=C/OC(F)(F)F	0.329
C=C(CO/C=C/C(=O)O)C(F)(F)F	0.399
CC(=O)OC1=C[C@H](OC(F)(F)F)C1	0.666
CC#CCOC(=O)OCC(F)(F)F	1.077
C#CCCOC(=O)COC(F)(F)F	1.325

**C6H11NO2 (±0.008 eV)**

isomer	relative enthalpy (eV)
N[C@H]1CC[C@@H]1CC(=O)O	0.000
N[C@H]1CC[C@H]1CC(=O)O	0.029

**C5H12OSi (±0.007 eV)**

isomer	relative enthalpy (eV)
CC(C)[C@H]1O[C@@H]1[SiH3]	0.000
CC(C)[C@H]1O[C@H]1[SiH3]	0.047

**C15H18N2O2 (±0.04 eV)**

isomer	relative enthalpy (eV)
Cc1ccccc1C(=O)Oc1[nH]cnc1C(C)(C)C	0.000
COc1cc2cc(C(C)(C)C)nnc2cc1C(C)=O	1.446
C=Cc1cc(OC)nc(C(=O)N2CC[C@H]3CC[C@H]32)c1	1.540
C=C[C@H]1C[C@@H](C(C)=O)C[C@H]1/N=N/c1cccc(O)c1	2.133
C#CN1CC[C@H](C(C)(C)NC(=O)c2ccccc2)O1	3.625
O/N=C/c1ccccc1/C=C/[C@H]1CCC[C@H]1/C=N/O	3.874

**C6H8O2S (±0.008 eV)**

isomer	relative enthalpy (eV)
C=C[C@H]1C[C@H](S)OC1=O	0.000
C=C[C@H]1C[C@@H](S)OC1=O	0.029

**C7H13NO3S (±0.01 eV)**

isomer	relative enthalpy (eV)
CO/C(C[S@](C)=O)=N/CC(C)=O	0.000
CO/C(C[S@](C)=O)=N\CC(C)=O	0.182

**C14H17N (±0.03 eV)**

isomer	relative enthalpy (eV)
C=Cc1cc2cccc(C(C)(C)C)c2[nH]1	0.000
CCc1ccc2cccc(N(C)C)c2c1	0.008